Proton affinities (computed, isolated molecules, 298.15 K, machine-learned potential, ±2 kJ/mol)

**COc1ccccc1**

{"ion_formed": "C[OH+]c1ccccc1", "atom": "O", "proton_affinity_kj_per_mol": 784}

**CC(=O)NCC(=O)CCN**

{"ion_formed": "CC(=O)NCC(=O)CC[NH3+]", "atom": "N", "proton_affinity_kj_per_mol": 981}

**C=Cc1ccc(CO)nc1**

{"ion_formed": "C=Cc1ccc(CO)[nH+]c1", "atom": "N", "proton_affinity_kj_per_mol": 959}

**CC(=O)OCC=Cc1cccc(C)c1**

{"ion_formed": "CC(=[OH+])OCC=Cc1cccc(C)c1", "atom": "O", "proton_affinity_kj_per_mol": 850}
{"ion_formed": "CC(=O)[OH+]CC=Cc1cccc(C)c1", "atom": "O", "proton_affinity_kj_per_mol": 781}

**CC(=O)c1cc2ccc(C#N)cc2o1**

{"ion_formed": "CC(=O)c1cc2ccc(C#[NH+])cc2o1", "atom": "N", "proton_affinity_kj_per_mol": 815}

**CN(C=Cc1ccco1)CP(C)C**

{"ion_formed": "CN(C=Cc1ccco1)C[PH+](C)C", "atom": "P", "proton_affinity_kj_per_mol": 955}
{"ion_formed": "C[NH+](C=Cc1ccco1)CP(C)C", "atom": "N", "proton_affinity_kj_per_mol": 938}

**CSC(CO)=NO**

{"ion_formed": "CSC(CO)=[NH+]O", "atom": "N", "proton_affinity_kj_per_mol": 897}
{"ion_formed": "C[SH+]C(CO)=NO", "atom": "S", "proton_affinity_kj_per_mol": 820}
{"ion_formed": "CSC(CO)=N[OH2+]", "atom": "O", "proton_affinity_kj_per_mol": 811}
{"ion_formed": "CSC(C[OH2+])=NO", "atom": "O", "proton_affinity_kj_per_mol": 807}

**CC(C)(C)C(N)C(=O)NCCc1ccccc1**

{"ion_formed": "CC(C)(C)C([NH3+])C(=O)NCCc1ccccc1", "atom": "N", "proton_affinity_kj_per_mol": 973}
{"ion_formed": "CC(C)(C)C(N)C(=[OH+])NCCc1ccccc1", "atom": "O", "proton_affinity_kj_per_mol": 955}